Isomers (calculated, isolated molecules, 298.15 K)

C7H12O3 (±0.02 eV):

isomer: relative enthalpy (eV)
C=C[C@](O)(C[C@H]1CO1)OC: 2.357
CCO[C@H]1C[C@@H]1C(=O)OC: 1.313
CC(=O)C/C(O)=C/CCO: 0.824
COC(=O)C(C)(C)CC=O: 0.213
CCCC(=O)COC(C)=O: 0.005
CCCOC(=O)CC(C)=O: 0.000

C5H7F3O4S2 (±0.03 eV):

CS(=O)(=O)CC(=S)OCOC(F)(F)F: 0.447
CS(=O)(=O)CC(=O)SCOC(F)(F)F: 0.033
CS(=O)(=O)CSC(=O)COC(F)(F)F: 0.000

C9H19F3N4S (±0.012 eV):

CS[C@H]1CC[C@@H](NNCN)CN[C@H]1C(F)(F)F: 0.122
CS[C@H]1CC[C@H](NNCN)CN[C@@H]1C(F)(F)F: 0.113
CS[C@H]1CC[C@H](NNCN)CN[C@H]1C(F)(F)F: 0.083
CS[C@H]1CC[C@@H](NNCN)CN[C@@H]1C(F)(F)F: 0.000

C7H12O2 (±0.008 eV):

CCC/C=C/OC(C)=O: 0.010
CCC/C=C\OC(C)=O: 0.000

C11H11NO (±0.01 eV):

CO/C=C\Cc1ccc(C#N)cc1: 0.038
CO/C=C/Cc1ccc(C#N)cc1: 0.000

C6H9NO4 (±0.009 eV):

CO[C@H]1C[C@@H](C(N)=O)OC1=O: 0.012
CO[C@H]1C[C@H](C(N)=O)OC1=O: 0.000